**Conformers, computed (isolated molecules, atoms numbered as in the SMILES, hydrogens last, ±0.4 kJ/mol)**

**N[C@@H](Br)CCl**

| conformer | shape | ΔE (kJ/mol) |
| --- | --- | --- |
| 1 | H6-N1-C2-Br3 -66°; N1-C2-C4-Cl5 -56° | 0.0 |
| 2 | H6-N1-C2-Br3 -59°; N1-C2-C4-Cl5 170° | 6.3 |
| 3 | H6-N1-C2-Br3 -169°; N1-C2-C4-Cl5 66° | 12.8 |
| 4 | H6-N1-C2-Br3 169°; N1-C2-C4-Cl5 63° | 14.6 |
| 5 | H6-N1-C2-Br3 171°; N1-C2-C4-Cl5 172° | 24.3 |

**N[C@@H](Br)COC(F)(F)F**

| conformer | shape | ΔE (kJ/mol) |
| --- | --- | --- |
| 1 | H10-N1-C2-Br3 -66°; N1-C2-C4-O5 -55°; C2-C4-O5-C6 -180°; C4-O5-C6-F7 60° | 0.0 |
| 2 | H10-N1-C2-Br3 -61°; N1-C2-C4-O5 60°; C2-C4-O5-C6 98°; C4-O5-C6-F7 64° | 3.0 |
| 3 | H10-N1-C2-Br3 -61°; N1-C2-C4-O5 66°; C2-C4-O5-C6 -173°; C4-O5-C6-F7 -177° | 3.2 |
| 4 | H10-N1-C2-Br3 65°; N1-C2-C4-O5 173°; C2-C4-O5-C6 175°; C4-O5-C6-F7 -62° | 5.0 |
| 5 | H10-N1-C2-Br3 -58°; N1-C2-C4-O5 179°; C2-C4-O5-C6 -98°; C4-O5-C6-F7 176° | 6.3 |

**N[C@@H](Br)C[N+](=O)[O-]**

| conformer | shape | ΔE (kJ/mol) |
| --- | --- | --- |
| 1 | H8-N1-C2-Br3 67°; N1-C2-C4-N5 62°; C2-C4-N5-O6 57° | 0.0 |
| 2 | H8-N1-C2-Br3 -66°; N1-C2-C4-N5 -70°; C2-C4-N5-O6 -136°; hydrogen bond N1-H···O7 2.17 Å | 1.0 |
| 3 | H8-N1-C2-Br3 -57°; N1-C2-C4-N5 174°; C2-C4-N5-O6 133° | 4.3 |
| 4 | H8-N1-C2-Br3 53°; N1-C2-C4-N5 174°; C2-C4-N5-O6 130° | 24.4 |

**N[C@@H](Br)Cc1ccncc1**

| conformer | shape | ΔE (kJ/mol) |
| --- | --- | --- |
| 1 | H11-N1-C2-Br3 59°; N1-C2-C4-C5 -54°; C2-C4-C5-C6 85° | 0.0 |
| 2 | H11-N1-C2-Br3 57°; N1-C2-C4-C5 170°; C2-C4-C5-C6 102° | 3.6 |
| 3 | H11-N1-C2-Br3 62°; N1-C2-C4-C5 67°; C2-C4-C5-C6 -93° | 4.5 |
| 4 | H11-N1-C2-Br3 -177°; N1-C2-C4-C5 65°; C2-C4-C5-C6 82° | 18.9 |
| 5 | H11-N1-C2-Br3 -75°; N1-C2-C4-C5 62°; C2-C4-C5-C6 76° | 22.7 |

**N[C@@H](C=O)CC1CCC1**

| conformer | shape | ΔE (kJ/mol) |
| --- | --- | --- |
| 1 | H10-N1-C2-C3 61°; N1-C2-C3-O4 6°; N1-C2-C5-C6 65°; C2-C5-C6-C7 67° | 0.0 |
| 2 | H10-N1-C2-C3 61°; N1-C2-C3-O4 2°; N1-C2-C5-C6 -60°; C2-C5-C6-C7 -176° | 2.2 |
| 3 | H10-N1-C2-C3 -142°; N1-C2-C3-O4 9°; N1-C2-C5-C6 -63°; C2-C5-C6-C7 -75° | 5.6 |
| 4 | H10-N1-C2-C3 31°; N1-C2-C3-O4 -12°; N1-C2-C5-C6 -60°; C2-C5-C6-C7 -178° | 5.9 |

**N[C@@H](C=O)C[C@@H]1CO1**

| conformer | shape | ΔE (kJ/mol) |
| --- | --- | --- |
| 1 | H9-N1-C2-C3 75°; N1-C2-C3-O4 8°; N1-C2-C5-C6 67°; C2-C5-C6-C7 144° | 0.0 |
| 2 | H9-N1-C2-C3 -86°; N1-C2-C3-O4 144°; N1-C2-C5-C6 -59°; C2-C5-C6-C7 145° | 2.6 |
| 3 | H9-N1-C2-C3 -62°; N1-C2-C3-O4 4°; N1-C2-C5-C6 169°; C2-C5-C6-C7 146° | 4.1 |
| 4 | H9-N1-C2-C3 55°; N1-C2-C3-O4 3°; N1-C2-C5-C6 63°; C2-C5-C6-C7 -99° | 5.2 |
| 5 | H9-N1-C2-C3 144°; N1-C2-C3-O4 -12°; N1-C2-C5-C6 169°; C2-C5-C6-C7 147° | 5.2 |